## Geometry, calculated (gas phase, Å, at the energy minimum)

21
C8H7F3O3
C -3.358 0.465 0.724
C 1.385 1.782 -0.695
H -4.363 0.194 1.030
O -0.650 0.635 -0.033
H 0.669 2.515 -1.059
O -2.930 -1.880 0.951
C -1.103 -0.617 0.275
H -0.178 -2.584 0.322
H -3.377 0.943 -0.254
F 2.535 -1.699 -1.836
F 2.664 -2.380 0.197
F 3.342 -0.397 -0.325
C 0.653 0.525 -0.370
C -2.511 -0.775 0.677
H 2.111 1.585 -1.483
H 2.718 1.776 0.712
H -2.932 1.183 1.424
C -0.102 -1.527 0.139
C 2.390 -1.319 -0.562
C 1.036 -0.782 -0.277
O 2.002 2.357 0.443

Structure: CC(=O)c1cc(C(F)(F)F)c(CO)o1